Computed enthalpies of isomers (isolated molecules, 298.15 K)

C6H12N2OS (±0.8 kJ/mol)

isomer	enthalpy above the lowest of these (kJ/mol)
CN(C)C[C@H](C#N)[S@](C)=O	2
CN(C)C[C@H](C#N)[S@@](C)=O	0

C9H11O2P (±2 kJ/mol)

isomer	enthalpy above the lowest of these (kJ/mol)
CP(C)CC(=C=O)c1ccco1	214
CP(C)c1cccc(C(=O)O)c1	0

C14H20N4O2 (±1.3 kJ/mol)

isomer	enthalpy above the lowest of these (kJ/mol)
O=C(Nc1ccccn1)N[C@H]1CC[C@@H]2NCC[C@@H]2CO1	10
O=C(Nc1ccccn1)N[C@H]1CC[C@H]2NCC[C@@H]2CO1	5
O=C(Nc1ccccn1)N[C@H]1CC[C@@H]2NCC[C@H]2CO1	1
O=C(Nc1ccccn1)N[C@H]1CC[C@H]2NCC[C@H]2CO1	0

C6H7NO (±0.8 kJ/mol)

isomer	enthalpy above the lowest of these (kJ/mol)
C=C[C@H]1O[C@@H]1CC#N	0
C=C[C@H]1O[C@H]1CC#N	0

C12H15ClO2 (±1 kJ/mol)

isomer	enthalpy above the lowest of these (kJ/mol)
O[C@@H](C1CC1)[C@H](O)Cc1ccc(Cl)cc1	3
O[C@H](Cc1ccc(Cl)cc1)[C@H](O)C1CC1	0

C6H13NO (±0.8 kJ/mol)

isomer	enthalpy above the lowest of these (kJ/mol)
CC[C@H]1O[C@H]1N(C)C	3
CC[C@H]1O[C@@H]1N(C)C	0